Computed binding of pairs of molecules (gas phase, best geometry found, against the relaxed molecules far apart, ±0.1 kcal/mol):

{"pair": "C#C[C@@H](Br)CO with CSC", "binding_energy_kcal_per_mol": 5.6, "closest_contact": "H···S 2.34 Å"}
{"pair": "CC(=O)[C@@H](O)[SiH3] with CC=O", "binding_energy_kcal_per_mol": 4.7, "closest_contact": "H···O 2.52 Å"}
{"pair": "[C-]#[N+]C[C@@H]1CO1 with O=c1cc[nH]c(=O)[nH]1", "binding_energy_kcal_per_mol": 10.6, "closest_contact": "O···H 1.86 Å"}
{"pair": "C#CCN with CSC", "binding_energy_kcal_per_mol": 4.1, "closest_contact": "H···H 2.50 Å"}
{"pair": "F with c1ccc2ccccc2c1", "binding_energy_kcal_per_mol": 4.4, "closest_contact": "H···C 2.32 Å"}
{"pair": "CCC(C)=O with CC(=O)O", "binding_energy_kcal_per_mol": 9.7, "closest_contact": "O···H 1.75 Å"}
{"pair": "N#CCSCBr with OC=O", "binding_energy_kcal_per_mol": 6.7, "closest_contact": "H···O 2.35 Å"}
{"pair": "CC(=S)Cl with N", "binding_energy_kcal_per_mol": 3.5, "closest_contact": "H···N 2.67 Å"}
{"pair": "COC with C#N", "binding_energy_kcal_per_mol": 6.0, "closest_contact": "O···H 1.97 Å"}
{"pair": "CCC(F)F with C1CO1", "binding_energy_kcal_per_mol": 4.2, "closest_contact": "H···O 2.59 Å"}
{"pair": "[NH4+] with c1cc[nH]c1", "binding_energy_kcal_per_mol": 22.0, "closest_contact": "H···C 2.06 Å"}
{"pair": "CS with O=C=O", "binding_energy_kcal_per_mol": 2.4, "closest_contact": "H···O 3.00 Å"}